## Isomers, computed (isolated molecules, 298.15 K)

### C9H9FO2 (±0.2 kcal/mol)

| isomer | relative enthalpy (kcal/mol) |
| --- | --- |
| OOC/C=C/c1ccc(F)cc1 | 0.0 |
| OOC/C=C\c1ccc(F)cc1 | 1.9 |

### C10H7BrN2 (±0.6 kcal/mol)

| isomer | relative enthalpy (kcal/mol) |
| --- | --- |
| Brc1nccc(-c2ccccc2)n1 | 0.0 |
| Brc1ncc(-c2ccccc2)cn1 | 2.6 |

### C12H14BN3O4 (±0.9 kcal/mol)

| isomer | relative enthalpy (kcal/mol) |
| --- | --- |
| CC(=O)N(CCO)c1cnc(B(O)O)c2cnccc12 | 3.2 |
| CC(=O)c1c(CB(O)O)cc(C#N)c(CN)c1C(N)=O | 0.0 |

### C6H8O4 (±0.2 kcal/mol)

| isomer | relative enthalpy (kcal/mol) |
| --- | --- |
| COC(=O)C/C(O)=C/C=O | 0.0 |
| COC(=O)C/C(O)=C\C=O | 4.6 |